Conformers (computed, gas phase, atoms numbered as in the SMILES, hydrogens last, machine-learned potential, ±0.4 kJ/mol)

C=Cc1cnc(OCC)nc1CCc1cc(C#N)nnc1C

conformer: shape | energy above the lowest (kJ/mol)
- 1: C1-C2-C3-C4 37°; N5-C6-O7-C8 -177°; C6-O7-C8-C9 80°; N10-C11-C12-C13 -81°; C11-C12-C13-C14 -67° | 0.00
- 2: C1-C2-C3-C4 -34°; N5-C6-O7-C8 3°; C6-O7-C8-C9 179°; N10-C11-C12-C13 105°; C11-C12-C13-C14 -39° | 1.84
- 3: C1-C2-C3-C4 -37°; N5-C6-O7-C8 2°; C6-O7-C8-C9 179°; N10-C11-C12-C13 22°; C11-C12-C13-C14 61° | 2.85
- 4: C1-C2-C3-C4 38°; N5-C6-O7-C8 0°; C6-O7-C8-C9 -180°; N10-C11-C12-C13 -88°; C11-C12-C13-C14 179° | 6.65
- 5: C1-C2-C3-C4 -36°; N5-C6-O7-C8 -179°; C6-O7-C8-C9 180°; N10-C11-C12-C13 90°; C11-C12-C13-C14 -179° | 7.89

C(=C\n1nnc2ccccc21)/c1cncc(CCn2ccnc2)c1

- 1: C1-C2-N3-N4 -9°; C2-C1-C12-C13 150°; C15-C16-C17-C18 -107°; C16-C17-C18-N19 -64°; C17-C18-N19-C20 -68° | 0.00
- 2: C1-C2-N3-N4 179°; C2-C1-C12-C13 155°; C15-C16-C17-C18 -101°; C16-C17-C18-N19 -59°; C17-C18-N19-C20 -70° | 14.72
- 3: C1-C2-N3-N4 165°; C2-C1-C12-C13 -16°; C15-C16-C17-C18 -98°; C16-C17-C18-N19 -55°; C17-C18-N19-C20 98° | 19.79
- 4: C1-C2-N3-N4 -170°; C2-C1-C12-C13 10°; C15-C16-C17-C18 -103°; C16-C17-C18-N19 -62°; C17-C18-N19-C20 -69° | 20.95
- 5: C1-C2-N3-N4 169°; C2-C1-C12-C13 171°; C15-C16-C17-C18 -85°; C16-C17-C18-N19 62°; C17-C18-N19-C20 72° | 25.89

CO[C@H]1CCC[C@H](C#N)C1

- 1: C1-O2-C3-C4 70°; O2 on C3 axial; C8 on C7 equatorial | 0.00
- 2: C1-O2-C3-C4 167°; O2 on C3 axial; C8 on C7 equatorial | 0.33
- 3: C1-O2-C3-C4 170° | 23.43
- 4: C1-O2-C3-C4 81° | 23.79
- 5: C1-O2-C3-C4 158° | 24.08

O=C(CCOc1cccnn1)Nc1ccc2sccc2n1

- 1: O1-C2-C3-C4 112°; C2-C3-C4-O5 149°; C3-C4-O5-C6 -76°; C4-O5-C6-C7 -179°; O1-C2-N12-C13 -2°; hydrogen bond N12-H···N11 2.21 Å | 0.00
- 2: O1-C2-C3-C4 79°; C2-C3-C4-O5 40°; C3-C4-O5-C6 70°; C4-O5-C6-C7 -178°; O1-C2-N12-C13 -10° | 0.56
- 3: O1-C2-C3-C4 132°; C2-C3-C4-O5 73°; C3-C4-O5-C6 -176°; C4-O5-C6-C7 175°; O1-C2-N12-C13 -1° | 1.94
- 4: O1-C2-C3-C4 36°; C2-C3-C4-O5 67°; C3-C4-O5-C6 -175°; C4-O5-C6-C7 175°; O1-C2-N12-C13 1° | 4.23
- 5: O1-C2-C3-C4 7°; C2-C3-C4-O5 -173°; C3-C4-O5-C6 -79°; C4-O5-C6-C7 -177°; O1-C2-N12-C13 0° | 5.32

N#C[C@H](O)/C=C\C(=O)c1ccccc1

- 1: C2-C3-O4-H16 168°; C2-C3-C5-C6 -161°; C5-C6-C7-O8 -27°; C6-C7-C9-C10 167°; hydrogen bond O4-H···O8 2.00 Å | 0.00
- 2: C2-C3-O4-H16 -64°; C2-C3-C5-C6 58°; C5-C6-C7-O8 31°; C6-C7-C9-C10 -167°; hydrogen bond O4-H···O8 1.86 Å | 0.51

OB(O)[C@]12CCCCC[C@H]1SCCC[C@@H]1CNCC[C@H]12

- 1: H21-O1-B2-O3 179°; O1-B2-O3-H22 1°; O1-B2-C4-C5 175°; C14 on C15 equatorial; C4 on C20 equatorial | 0.00
- 2: H21-O1-B2-O3 0°; O1-B2-O3-H22 2°; O1-B2-C4-C5 169°; C14 on C15 equatorial; C4 on C20 equatorial | 20.72
- 3: H21-O1-B2-O3 0°; O1-B2-O3-H22 1°; O1-B2-C4-C5 -3°; C14 on C15 equatorial; C4 on C20 equatorial | 30.33